## Conformers (computed, gas phase, atoms numbered as in the SMILES, hydrogens last, ±0.4 kJ/mol)

### CC(=O)Nc1cc(C=O)on1

conformer: shape | ΔE (kJ/mol)
- 1: C1-C2-N4-C5 179°; C2-N4-C5-C6 2°; C6-C7-C8-O9 0° | 0.00
- 2: C1-C2-N4-C5 -179°; C2-N4-C5-C6 -1°; C6-C7-C8-O9 -180° | 3.30
- 3: C1-C2-N4-C5 0°; C2-N4-C5-C6 -179°; C6-C7-C8-O9 1° | 13.09
- 4: C1-C2-N4-C5 1°; C2-N4-C5-C6 -1°; C6-C7-C8-O9 0° | 15.41
- 5: C1-C2-N4-C5 -1°; C2-N4-C5-C6 180°; C6-C7-C8-O9 -180° | 19.78

### CC(=O)Nc1cc(CO)no1

- 1: C1-C2-N4-C5 179°; C2-N4-C5-C6 1°; C6-C7-C8-O9 178°; C7-C8-O9-H19 7°; hydrogen bond O9-H···N10 2.10 Å | 0.00
- 2: C1-C2-N4-C5 179°; C2-N4-C5-C6 1°; C6-C7-C8-O9 -1°; C7-C8-O9-H19 179° | 8.08
- 3: C1-C2-N4-C5 0°; C2-N4-C5-C6 -3°; C6-C7-C8-O9 52°; C7-C8-O9-H19 65° | 9.89
- 4: C1-C2-N4-C5 0°; C2-N4-C5-C6 -8°; C6-C7-C8-O9 -56°; C7-C8-O9-H19 -65° | 9.89

### CC(=O)Nc1cc(Cl)no1

- 1: C1-C2-N4-C5 -178°; C2-N4-C5-C6 -1° | 0.00
- 2: C1-C2-N4-C5 -180°; C2-N4-C5-C6 0° | 0.18
- 3: C1-C2-N4-C5 0°; C2-N4-C5-C6 0° | 11.69
- 4: C1-C2-N4-C5 0°; C2-N4-C5-C6 179° | 15.18

### CC(=O)Nc1cc(Cl)on1

- 1: C1-C2-N4-C5 -180°; C2-N4-C5-C6 0° | 0.00
- 2: C1-C2-N4-C5 0°; C2-N4-C5-C6 180° | 13.64
- 3: C1-C2-N4-C5 0°; C2-N4-C5-C6 -1° | 16.79
- 4: C1-C2-N4-C5 -177°; C2-N4-C5-C6 -179° | 29.91

### CC(=O)Nc1cc(F)no1

- 1: C1-C2-N4-C5 177°; C2-N4-C5-C6 0° | 0.00
- 2: C1-C2-N4-C5 179°; C2-N4-C5-C6 1° | 0.23
- 3: C1-C2-N4-C5 0°; C2-N4-C5-C6 0° | 12.16
- 4: C1-C2-N4-C5 1°; C2-N4-C5-C6 180° | 15.74

### CC(=O)Nc1cc(S(C)(=O)=O)on1

- 1: C1-C2-N4-C5 -178°; C2-N4-C5-C6 -4°; C6-C7-S8-C9 117° | 0.00
- 2: C1-C2-N4-C5 179°; C2-N4-C5-C6 -1°; C6-C7-S8-C9 -178° | 8.24
- 3: C1-C2-N4-C5 1°; C2-N4-C5-C6 -178°; C6-C7-S8-C9 -120° | 13.07
- 4: C1-C2-N4-C5 0°; C2-N4-C5-C6 -4°; C6-C7-S8-C9 -117° | 15.81